**Acidities (calculated, gas phase, 298.15 K, from a machine-learned potential, ±3 kJ/mol)**

NC(=O)C1CC(F)CCC1CO:

| ion formed | atom | deprotonation enthalpy (kJ/mol) |
| --- | --- | --- |
| [NH-]C(=O)C1CC(F)CCC1CO | N | 1456.3 |
| NC(=O)[C-]1CC(F)CCC1CO | C | 1526.8 |

NC(=O)C1CCC(CO)C(Cc2ccccc2)C1:

| ion formed | atom | deprotonation enthalpy (kJ/mol) |
| --- | --- | --- |
| [NH-]C(=O)C1CCC(CO)C(Cc2ccccc2)C1 | N | 1483.0 |
| NC(=O)C1CCC(C[O-])C(Cc2ccccc2)C1 | O | 1527.1 |
| NC(=O)[C-]1CCC(CO)C(Cc2ccccc2)C1 | C | 1559.9 |